Conformers of C#C/C=C/C=C\C=C\c1ccco1, computed (gas phase, atoms numbered as in the SMILES, hydrogens last, ±0.4 kJ/mol):

| conformer | shape | energy above the lowest (kJ/mol) |
| --- | --- | --- |
| 1 | C3-C4-C5-C6 180°; C5-C6-C7-C8 180°; C7-C8-C9-C10 180° | 0.00 |
| 2 | C3-C4-C5-C6 180°; C5-C6-C7-C8 -180°; C7-C8-C9-C10 0° | 5.23 |
| 3 | C3-C4-C5-C6 173°; C5-C6-C7-C8 -37°; C7-C8-C9-C10 177° | 14.43 |
| 4 | C3-C4-C5-C6 -37°; C5-C6-C7-C8 176°; C7-C8-C9-C10 -179° | 14.73 |
| 5 | C3-C4-C5-C6 38°; C5-C6-C7-C8 -175°; C7-C8-C9-C10 -3° | 19.33 |